# Proton affinities, calculated (gas phase, 298.15 K, machine-learned potential, ±0.5 kcal/mol)

## OCCC(=S)Br

ion formed: atom | proton affinity (kcal/mol)
OCCC(=[SH+])Br: S | 197.5
[OH2+]CCC(=S)Br: O | 194.6

## O=[N+]([O-])c1ncnc(N=Nc2cccc3c2CCNC3)n1

O=[N+]([O-])c1ncnc(N=Nc2cccc3c2CC[NH2+]C3)n1: N | 224.2
O=[N+]([O-])c1ncnc(N=Nc2cccc3c2CCNC3)[nH+]1: N | 209.2
O=[N+]([O-])c1nc[nH+]c(N=Nc2cccc3c2CCNC3)n1: N | 208.4
O=[N+]([O-])c1nc(N=Nc2cccc3c2CCNC3)nc[nH+]1: N | 205.7

## COC(=O)CC(=O)CC(C)C

COC(=[OH+])CC(=O)CC(C)C: O | 211.6
COC(=O)CC(=[OH+])CC(C)C: O | 211.6

## CS(=O)C=C(c1ccc(C(F)(F)F)cc1)C1CC1

CS(=[OH+])C=C(c1ccc(C(F)(F)F)cc1)C1CC1: O | 220.0

## C=CCCC(=O)OC(C)=O

C=CCCC(=[OH+])OC(C)=O: O | 202.5
C=CCCC(=O)OC(C)=[OH+]: O | 201.8

## CC(C)c1cc(C=O)nc(O)n1

CC(C)c1cc(C=O)[nH+]c(O)n1: N | 217.3
CC(C)c1cc(C=O)nc(O)[nH+]1: N | 215.9
CC(C)c1cc(C=[OH+])nc(O)n1: O | 197.0
CC(C)c1cc(C=O)nc([OH2+])n1: O | 174.1